# Computed isomers (isolated molecules, 298.15 K)

## C5H7NS (±0.007 eV)

isomer	ΔH relative to the lowest isomer listed (eV)
C=C/C=C/C=N/S	0.000
C=C/C=C/C=N\S	0.042
C=C/C=C\C=N\S	0.084
C=C/C=C\C=N/S	0.130

## C11H14O (±0.01 eV)

isomer	ΔH relative to the lowest isomer listed (eV)
CO/C=C/CCc1ccccc1	0.000
CO/C=C\CCc1ccccc1	0.028

## C11H21O2P (±0.03 eV)

isomer	ΔH relative to the lowest isomer listed (eV)
COC(=O)C[P@@](C)C1CCCCCC1	0.000
C=C[C@@H](OC(=O)CP(C)C)C(C)(C)C	0.179
C=C[C@@H](OC(=O)CC(C)(C)C)P(C)C	0.340
C[C@@H](C=O)O[C@H]1CC[C@H](P(C)C)CC1	0.632

## C10H12ClF4NOS (±0.012 eV)

isomer	ΔH relative to the lowest isomer listed (eV)
O=C[C@@]12CSC[C@@]1(Cl)[C@H](F)CC[C@@H](C(F)(F)F)N2	0.000
O=C[C@@]12CSC[C@]1(Cl)[C@@H](F)CC[C@H](C(F)(F)F)N2	0.060
O=C[C@@]12CSC[C@@]1(Cl)[C@H](F)CC[C@H](C(F)(F)F)N2	0.073
O=C[C@@]12CSC[C@]1(Cl)[C@@H](F)CC[C@@H](C(F)(F)F)N2	0.122